Effects of one substituent, computed (isolated molecules, 298.15 K, machine-learned potential, ±0.02 eV)

Bond dissociation enthalpy:

| substituent | molecule | product | bond dissociation enthalpy (eV) |
| --- | --- | --- | --- |
| bromo | CC(CBr)CC1CC1 | C[CH]CBr + [CH2]C1CC1 | 3.586 |
| tert-butyl | CC(CC1CC1)CC(C)(C)C | C[CH]CC(C)(C)C + [CH2]C1CC1 | 3.587 |
| methylsulfonyl | CC(CC1CC1)CS(C)(=O)=O | C[CH]CS(C)(=O)=O + [CH2]C1CC1 | 3.607 |
| methylthio | CSCC(C)CC1CC1 | C[CH]CSC + [CH2]C1CC1 | 3.636 |
| aminomethyl | CC(CCN)CC1CC1 | C[CH]CCN + [CH2]C1CC1 | 3.640 |
| hydroxymethyl | CC(CCO)CC1CC1 | C[CH]CCO + [CH2]C1CC1 | 3.648 |
| isopropyl | CC(C)CC(C)CC1CC1 | C[CH]CC(C)C + [CH2]C1CC1 | 3.649 |
| methyl | CCC(C)CC1CC1 | C[CH]CC + [CH2]C1CC1 | 3.653 |
| ethyl | CCCC(C)CC1CC1 | C[CH]CCC + [CH2]C1CC1 | 3.654 |
| mercapto | CC(CS)CC1CC1 | C[CH]CS + [CH2]C1CC1 | 3.655 |
| trifluoromethyl | CC(CC1CC1)CC(F)(F)F | C[CH]CC(F)(F)F + [CH2]C1CC1 | 3.667 |
| cyclopropyl | CC(CC1CC1)CC1CC1 | C[CH]CC1CC1 + [CH2]C1CC1 | 3.668 |
| chloro | CC(CCl)CC1CC1 | C[CH]CCl + [CH2]C1CC1 | 3.670 |
| H | CC(C)CC1CC1 | C[CH]C + [CH2]C1CC1 | 3.672 |
| dimethylamino | CC(CC1CC1)CN(C)C | C[CH]CN(C)C + [CH2]C1CC1 | 3.680 |
| formyl | CC(CC=O)CC1CC1 | C[CH]CC=O + [CH2]C1CC1 | 3.690 |
| benzyl | CC(CCc1ccccc1)CC1CC1 | C[CH]CCc1ccccc1 + [CH2]C1CC1 | 3.691 |
| acetyl | CC(=O)CC(C)CC1CC1 | C[CH]CC(C)=O + [CH2]C1CC1 | 3.699 |
| amino | CC(CN)CC1CC1 | C[CH]CN + [CH2]C1CC1 | 3.699 |
| carbamoyl | CC(CC(N)=O)CC1CC1 | C[CH]CC(N)=O + [CH2]C1CC1 | 3.700 |
| hydroxy | CC(CO)CC1CC1 | C[CH]CO + [CH2]C1CC1 | 3.701 |
| vinyl | C=CCC(C)CC1CC1 | C=CC[CH]C + [CH2]C1CC1 | 3.702 |
| carboxy | CC(CC(=O)O)CC1CC1 | C[CH]CC(=O)O + [CH2]C1CC1 | 3.706 |
| fluoro | CC(CF)CC1CC1 | C[CH]CF + [CH2]C1CC1 | 3.708 |
| methoxycarbonyl | COC(=O)CC(C)CC1CC1 | C[CH]CC(=O)OC + [CH2]C1CC1 | 3.714 |
| acetamido | CC(=O)NCC(C)CC1CC1 | C[CH]CNC(C)=O + [CH2]C1CC1 | 3.717 |
| nitro | CC(CC1CC1)C[N+](=O)[O-] | C[CH]C[N+](=O)[O-] + [CH2]C1CC1 | 3.718 |
| phenyl | CC(Cc1ccccc1)CC1CC1 | C[CH]Cc1ccccc1 + [CH2]C1CC1 | 3.722 |
| acetoxy | CC(=O)OCC(C)CC1CC1 | C[CH]COC(C)=O + [CH2]C1CC1 | 3.733 |
| methoxy | COCC(C)CC1CC1 | C[CH]COC + [CH2]C1CC1 | 3.746 |
| ethynyl | C#CCC(C)CC1CC1 | C#CC[CH]C + [CH2]C1CC1 | 3.763 |
| cyano | CC(CC#N)CC1CC1 | C[CH]CC#N + [CH2]C1CC1 | 3.775 |

| substituent | molecule | product | bond dissociation enthalpy (eV) |
| --- | --- | --- | --- |
| tert-butyl | CSc1cccc(NCC(C)(C)C)c1 | CSc1cccc([N]CC(C)(C)C)c1 + [H] | 3.763 |
| hydroxymethyl | CSc1cccc(NCCO)c1 | CSc1cccc([N]CCO)c1 + [H] | 3.772 |
| benzyl | CSc1cccc(NCCc2ccccc2)c1 | CSc1cccc([N]CCc2ccccc2)c1 + [H] | 3.801 |
| methylthio | CSCNc1cccc(SC)c1 | CSC[N]c1cccc(SC)c1 + [H] | 3.817 |
| H | CNc1cccc(SC)c1 | C[N]c1cccc(SC)c1 + [H] | 3.818 |
| trifluoromethyl | CSc1cccc(NCC(F)(F)F)c1 | CSc1cccc([N]CC(F)(F)F)c1 + [H] | 3.824 |
| ethynyl | C#CCNc1cccc(SC)c1 | C#CC[N]c1cccc(SC)c1 + [H] | 3.826 |
| cyclopropyl | CSc1cccc(NCC2CC2)c1 | CSc1cccc([N]CC2CC2)c1 + [H] | 3.832 |
| dimethylamino | CSc1cccc(NCN(C)C)c1 | CSc1cccc([N]CN(C)C)c1 + [H] | 3.837 |
| aminomethyl | CSc1cccc(NCCN)c1 | CSc1cccc([N]CCN)c1 + [H] | 3.850 |
| amino | CSc1cccc(NCN)c1 | CSc1cccc([N]CN)c1 + [H] | 3.852 |
| ethyl | CCCNc1cccc(SC)c1 | CCC[N]c1cccc(SC)c1 + [H] | 3.856 |
| methyl | CCNc1cccc(SC)c1 | CC[N]c1cccc(SC)c1 + [H] | 3.861 |
| isopropyl | CSc1cccc(NCC(C)C)c1 | CSc1cccc([N]CC(C)C)c1 + [H] | 3.866 |
| carbamoyl | CSc1cccc(NCC(N)=O)c1 | CSc1cccc([N]CC(N)=O)c1 + [H] | 3.875 |
| vinyl | C=CCNc1cccc(SC)c1 | C=CC[N]c1cccc(SC)c1 + [H] | 3.879 |
| phenyl | CSc1cccc(NCc2ccccc2)c1 | CSc1cccc([N]Cc2ccccc2)c1 + [H] | 3.879 |
| acetamido | CSc1cccc(NCNC(C)=O)c1 | CSc1cccc([N]CNC(C)=O)c1 + [H] | 3.883 |
| cyano | CSc1cccc(NCC#N)c1 | CSc1cccc([N]CC#N)c1 + [H] | 3.884 |
| acetyl | CSc1cccc(NCC(C)=O)c1 | CSc1cccc([N]CC(C)=O)c1 + [H] | 3.892 |
| formyl | CSc1cccc(NCC=O)c1 | CSc1cccc([N]CC=O)c1 + [H] | 3.911 |
| methylsulfonyl | CSc1cccc(NCS(C)(=O)=O)c1 | CSc1cccc([N]CS(C)(=O)=O)c1 + [H] | 3.925 |
| mercapto | CSc1cccc(NCS)c1 | CSc1cccc([N]CS)c1 + [H] | 3.937 |
| bromo | CSc1cccc(NCBr)c1 | CSc1cccc([N]CBr)c1 + [H] | 3.938 |
| hydroxy | CSc1cccc(NCO)c1 | CSc1cccc([N]CO)c1 + [H] | 3.963 |
| carboxy | CSc1cccc(NCC(=O)O)c1 | CSc1cccc([N]CC(=O)O)c1 + [H] | 3.965 |
| methoxy | COCNc1cccc(SC)c1 | COC[N]c1cccc(SC)c1 + [H] | 3.968 |
| methoxycarbonyl | COC(=O)CNc1cccc(SC)c1 | COC(=O)C[N]c1cccc(SC)c1 + [H] | 3.974 |
| fluoro | CSc1cccc(NCF)c1 | CSc1cccc([N]CF)c1 + [H] | 3.974 |
| acetoxy | CSc1cccc(NCOC(C)=O)c1 | CSc1cccc([N]COC(C)=O)c1 + [H] | 4.013 |
| chloro | CSc1cccc(NCCl)c1 | CSc1cccc([N]CCl)c1 + [H] | 4.023 |
| nitro | CSc1cccc(NC[N+](=O)[O-])c1 | CSc1cccc([N]C[N+](=O)[O-])c1 + [H] | 4.029 |

Exchange of bromine for amino with N:

| substituent | molecule | product | reaction enthalpy (eV) |
| --- | --- | --- | --- |
| trifluoromethyl | N#Cc1ccc(CCC(Br)C(F)(F)F)cc1 | N#Cc1ccc(CCC(N)C(F)(F)F)cc1 + Br | -0.016 |
| carbamoyl | N#Cc1ccc(CCC(Br)C(N)=O)cc1 | N#Cc1ccc(CCC(N)C(N)=O)cc1 + Br | 0.059 |
| formyl | N#Cc1ccc(CCC(Br)C=O)cc1 | N#Cc1ccc(CCC(N)C=O)cc1 + Br | 0.127 |
| H | N#Cc1ccc(CCCBr)cc1 | N#Cc1ccc(CCCN)cc1 + Br | 0.245 |
| amino | N#Cc1ccc(CCC(N)Br)cc1 | N#Cc1ccc(CCC(N)N)cc1 + Br | 0.258 |
| cyclobutyl | N#Cc1ccc(CCC(Br)C2CCC2)cc1 | N#Cc1ccc(CCC(N)C2CCC2)cc1 + Br | 0.306 |
| dimethylphosphino | CP(C)C(Br)CCc1ccc(C#N)cc1 | CP(C)C(N)CCc1ccc(C#N)cc1 + Br | 0.355 |
| dimethylamino | CN(C)C(Br)CCc1ccc(C#N)cc1 | CN(C)C(N)CCc1ccc(C#N)cc1 + Br | 0.378 |